Electron affinities of radicals, calculated (isolated molecules, 298.15 K, ±2 kJ/mol)

| radical | anion | electron affinity (kJ/mol) |
| --- | --- | --- |
| C=Cc1cc(C[O])cc(S(C)(=O)=O)n1 | C=Cc1cc(C[O-])cc(S(C)(=O)=O)n1 | 270.3 |
| [CH2]S(=O)(=O)c1cc(CO)cc(C=C)n1 | C=Cc1cc(CO)cc(S([CH2-])(=O)=O)n1 | 238.7 |
| C=Cc1cc([N]C(C)=O)cc(C2CC2)n1 | C=Cc1cc([N-]C(C)=O)cc(C2CC2)n1 | 305.0 |
| [CH2]C(=O)Nc1cc(C=C)nc(C2CC2)c1 | C=Cc1cc(NC([CH2-])=O)cc(C2CC2)n1 | 214.6 |
| C=Cc1cc([O])cc(O)n1 | C=Cc1cc([O-])cc(O)n1 | 303.8 |
| C=Cc1cc(O)cc([O])n1 | C=Cc1cc(O)cc([O-])n1 | 277.8 |
| C=Cc1cc([O])nc(SC)c1 | C=Cc1cc([O-])nc(SC)c1 | 273.7 |
| [CH2]C(=O)Oc1cc(S)nc(C=C)c1 | C=Cc1cc(OC([CH2-])=O)cc(S)n1 | 250.8 |
| C=Cc1cc(OC(C)=O)cc([S])n1 | C=Cc1cc(OC(C)=O)cc([S-])n1 | 276.4 |
| [CH2]S(=O)(=O)c1cc(Br)nc(C=C)c1 | C=Cc1cc(S([CH2-])(=O)=O)cc(Br)n1 | 281.4 |
| [CH2]S(=O)(=O)c1cc(C=C)nc(C=O)c1 | C=Cc1cc(S([CH2-])(=O)=O)cc(C=O)n1 | 279.8 |
| C=Cc1cc([S])nc(S(C)(=O)=O)c1 | C=Cc1cc([S-])nc(S(C)(=O)=O)c1 | 312.7 |
| [CH2]S(=O)(=O)c1cc(C=C)cc(S)n1 | C=Cc1cc(S)nc(S([CH2-])(=O)=O)c1 | 243.6 |